A relaxed molecule: calculated positions (Å); atoms in the order of the SMILES, hydrogens last

atom x y z
N1 -3.639 2.157 0.350
C2 -2.529 2.491 0.352
C3 -1.163 2.907 0.352
C4 -0.157 2.059 0.065
C5 -0.325 0.660 -0.264
C6 0.709 -0.136 -0.577
C7 0.592 -1.591 -0.888
C8 1.213 -2.440 0.219
O9 0.517 -2.313 1.443
H10 -0.973 3.942 0.590
H11 0.853 2.449 0.078
H12 -1.333 0.261 -0.265
H13 1.711 0.285 -0.571
H14 1.109 -1.813 -1.825
H15 -0.456 -1.869 -1.003
H16 2.269 -2.177 0.340
H17 1.158 -3.493 -0.047
H18 0.444 -1.379 1.650

SMILES: N#C/C=C\C=C\CCO